**Calculated effects of one substituent (isolated molecules, 298.15 K, machine-learned potential, ±2 kJ/mol)**

Bond dissociation enthalpy

substituent: molecule, product, bond dissociation enthalpy (kJ/mol)
4-fluorophenyl: C=CCNC(=O)Nc1ccc(F)cc1, C=CCNC(=O)[N]c1ccc(F)cc1 + [H], 378.3
oxiranyl: C=CCNC(=O)NC1CO1, C=CCNC(=O)[N]C1CO1 + [H], 423.1
ethyl: C=CCNC(=O)NCC, C=CCNC(=O)[N]CC + [H], 424.4
benzyl: C=CCNC(=O)NCc1ccccc1, C=CCNC(=O)[N]Cc1ccccc1 + [H], 428.0
fluoromethyl: C=CCNC(=O)NCF, C=CCNC(=O)[N]CF + [H], 437.6
H: C=CCNC(N)=O, C=CCNC([NH])=O + [H], 450.4
silyl: C=CCNC(=O)N[SiH3], C=CCNC(=O)[N][SiH3] + [H], 460.9
methylsulfonyl: C=CCNC(=O)NS(C)(=O)=O, C=CCNC(=O)[N]S(C)(=O)=O + [H], 463.4

substituent: molecule, product, bond dissociation enthalpy (kJ/mol)
4-fluorophenyl: C[Si](C)(C)NC(=O)Nc1ccc(F)cc1, C[Si](C)(C)[NH] + O=[C]Nc1ccc(F)cc1, 437.5
4-methoxyphenyl: COc1ccc(NC(=O)N[Si](C)(C)C)cc1, COc1ccc(N[C]=O)cc1 + C[Si](C)(C)[NH], 437.9
aminomethyl: C[Si](C)(C)NC(=O)NCN, C[Si](C)(C)[NH] + NCN[C]=O, 439.0
4-nitrophenyl: C[Si](C)(C)NC(=O)Nc1ccc([N+](=O)[O-])cc1, C[Si](C)(C)[NH] + O=[C]Nc1ccc([N+](=O)[O-])cc1, 443.3
silyl: C[Si](C)(C)NC(=O)N[SiH3], C[Si](C)(C)[NH] + O=[C]N[SiH3], 445.9
difluoromethyl: C[Si](C)(C)NC(=O)NC(F)F, C[Si](C)(C)[NH] + O=[C]NC(F)F, 448.7
methylthio: CSNC(=O)N[Si](C)(C)C, CSN[C]=O + C[Si](C)(C)[NH], 450.2
ethynyl: C#CNC(=O)N[Si](C)(C)C, C#CN[C]=O + C[Si](C)(C)[NH], 464.5

Hydrogenation of the C=N bond with [H][H]

substituent: molecule, product, reaction enthalpy (kJ/mol)
chloromethyl: N=C(CCl)CCN, NCCC(N)CCl, -93.9
H: N=CCCN, NCCCN, -90.7
oxiranyl: N=C(CCN)C1CO1, NCCC(N)C1CO1, -82.6
isopropenyl: C=C(C)C(=N)CCN, C=C(C)C(N)CCN, -78.3
mercapto: N=C(S)CCN, NCCC(N)S, -78.1
4-aminophenyl: N=C(CCN)c1ccc(N)cc1, NCCC(N)c1ccc(N)cc1, -76.3
propynyl: CC#CC(=N)CCN, CC#CC(N)CCN, -75.5
methoxy: COC(=N)CCN, COC(N)CCN, -51.4